**Electron affinities of radicals, calculated (isolated molecules, 298.15 K, ±0.5 kcal/mol)**

radical           anion              electron affinity (kcal/mol)
[NH]Cc1nccc(N)n1  [NH-]Cc1nccc(N)n1  20.6
[NH]c1ccnc(CN)n1  [NH-]c1ccnc(CN)n1  63.7
[C]#CCCN(C=O)CO   [C-]#CCCN(C=O)CO   85.2
C#CCCN(C=O)C[O]   C#CCCN(C=O)C[O-]   66.5
[C]#Cc1cnccc1F    [C-]#Cc1cnccc1F    81.4